Computed bonds broken and formed (isolated molecules, 298.15 K, bond dissociation enthalpies in kJ/mol, ±2 kJ/mol)

COP(OC)OCCCO + F → OCCF + COP(OC)OC
Broken: C-C in COP(OC)OCCCO 377, F-H in F 570
Formed: C-F in OCCF 476, C-H in COP(OC)OC 408
ΔH = 947 - 884 = 63 kJ/mol

COP(OC)OCCF + ClCl → COP(OC)OCCl + FCCl
Broken: C-C in COP(OC)OCCF 379, Cl-Cl in ClCl 242
Formed: C-Cl in COP(OC)OCCl 348, C-Cl in FCCl 355
ΔH = 621 - 703 = -82 kJ/mol